**Enthalpies of homolysis (computed, isolated molecules, 298.15 K, ±2 kJ/mol)**

O=C1CCC(O)CC1[N+](=O)[O-]

{"bond": "C-N", "radicals_formed": "O=C1[CH]CC(O)CC1 + O=[N+][O-]", "enthalpy_of_homolysis_kj_per_mol": 213}
{"bond": "C-H", "radicals_formed": "O=C1[CH]CC(O)CC1[N+](=O)[O-] + hydrogen atom, [H]", "enthalpy_of_homolysis_kj_per_mol": 387}
{"bond": "C-H", "radicals_formed": "O=C1CCC(O)C[C]1[N+](=O)[O-] + hydrogen atom, [H]", "enthalpy_of_homolysis_kj_per_mol": 397}
{"bond": "C-H", "radicals_formed": "O=C1CC[C](O)CC1[N+](=O)[O-] + hydrogen atom, [H]", "enthalpy_of_homolysis_kj_per_mol": 399}
{"bond": "C-O", "radicals_formed": "O=C1CC[CH]CC1[N+](=O)[O-] + hydroxyl radical, [OH]", "enthalpy_of_homolysis_kj_per_mol": 403}
{"bond": "C-H", "radicals_formed": "O=C1C[CH]C(O)CC1[N+](=O)[O-] + hydrogen atom, [H]", "enthalpy_of_homolysis_kj_per_mol": 418}
{"bond": "C-H", "radicals_formed": "O=C1CCC(O)[CH]C1[N+](=O)[O-] + hydrogen atom, [H]", "enthalpy_of_homolysis_kj_per_mol": 419}
{"bond": "O-H", "radicals_formed": "[O]C1CCC(=O)C([N+](=O)[O-])C1 + hydrogen atom, [H]", "enthalpy_of_homolysis_kj_per_mol": 450}

C#CC1CCC=CC1N(C)C

{"bond": "C-N", "radicals_formed": "C#CC1[CH]C=CCC1 + C[N]C", "enthalpy_of_homolysis_kj_per_mol": 264}
{"bond": "C-N", "radicals_formed": "C#CC1CCC=CC1[N]C + methyl radical, [CH3]", "enthalpy_of_homolysis_kj_per_mol": 324}
{"bond": "C-H", "radicals_formed": "C#CC1CCC=C[C]1N(C)C + hydrogen atom, [H]", "enthalpy_of_homolysis_kj_per_mol": 330}
{"bond": "C-H", "radicals_formed": "C#CC1C[CH]C=CC1N(C)C + hydrogen atom, [H]", "enthalpy_of_homolysis_kj_per_mol": 352}
{"bond": "C-H", "radicals_formed": "C#C[C]1CCC=CC1N(C)C + hydrogen atom, [H]", "enthalpy_of_homolysis_kj_per_mol": 359}
{"bond": "C-H", "radicals_formed": "C#CC1CCC=CC1N([CH2])C + hydrogen atom, [H]", "enthalpy_of_homolysis_kj_per_mol": 383}
{"bond": "C-H", "radicals_formed": "C#CC1[CH]CC=CC1N(C)C + hydrogen atom, [H]", "enthalpy_of_homolysis_kj_per_mol": 416}
{"bond": "C-H", "radicals_formed": "C#CC1CC[C]=CC1N(C)C + hydrogen atom, [H]", "enthalpy_of_homolysis_kj_per_mol": 456}
{"bond": "C-H", "radicals_formed": "C#CC1CCC=[C]C1N(C)C + hydrogen atom, [H]", "enthalpy_of_homolysis_kj_per_mol": 457}
{"bond": "C-C", "radicals_formed": "[C]#C + CN(C)C1[CH]CCC=C1", "enthalpy_of_homolysis_kj_per_mol": 517}
{"bond": "C-H", "radicals_formed": "[C]#CC1CCC=CC1N(C)C + hydrogen atom, [H]", "enthalpy_of_homolysis_kj_per_mol": 550}

N#CC1CC(N)CCCCN1

{"bond": "C-H", "radicals_formed": "N#C[C]1CC(N)CCCCN1 + hydrogen atom, [H]", "enthalpy_of_homolysis_kj_per_mol": 329}
{"bond": "C-N", "radicals_formed": "N#CC1C[CH]CCCCN1 + amino radical, [NH2]", "enthalpy_of_homolysis_kj_per_mol": 345}
{"bond": "C-H", "radicals_formed": "N#CC1C[C](N)CCCCN1 + hydrogen atom, [H]", "enthalpy_of_homolysis_kj_per_mol": 365}
{"bond": "C-H", "radicals_formed": "N#CC1CC(N)CCC[CH]N1 + hydrogen atom, [H]", "enthalpy_of_homolysis_kj_per_mol": 389}
{"bond": "N-H", "radicals_formed": "N#CC1CC(N)CCCC[N]1 + hydrogen atom, [H]", "enthalpy_of_homolysis_kj_per_mol": 397}
{"bond": "C-H", "radicals_formed": "N#CC1CC(N)CC[CH]CN1 + hydrogen atom, [H]", "enthalpy_of_homolysis_kj_per_mol": 397}
{"bond": "C-H", "radicals_formed": "N#CC1CC(N)[CH]CCCN1 + hydrogen atom, [H]", "enthalpy_of_homolysis_kj_per_mol": 400}
{"bond": "C-H", "radicals_formed": "N#CC1CC(N)C[CH]CCN1 + hydrogen atom, [H]", "enthalpy_of_homolysis_kj_per_mol": 403}
{"bond": "C-H", "radicals_formed": "N#CC1[CH]C(N)CCCCN1 + hydrogen atom, [H]", "enthalpy_of_homolysis_kj_per_mol": 417}
{"bond": "N-H", "radicals_formed": "N#CC1CC([NH])CCCCN1 + hydrogen atom, [H]", "enthalpy_of_homolysis_kj_per_mol": 423}
{"bond": "C-C", "radicals_formed": "[C]#N + NC1C[CH]NCCCC1", "enthalpy_of_homolysis_kj_per_mol": 461}

CON=CC=CC(C)C

{"bond": "N-O", "radicals_formed": "methoxy radical, C[O] + CC(C)C=CC=[N]", "enthalpy_of_homolysis_kj_per_mol": 231}
{"bond": "C-O", "radicals_formed": "methyl radical, [CH3] + CC(C)C=CC=N[O]", "enthalpy_of_homolysis_kj_per_mol": 265}
{"bond": "C-C", "radicals_formed": "C[CH]C=CC=NOC + methyl radical, [CH3]", "enthalpy_of_homolysis_kj_per_mol": 289}
{"bond": "C-H", "radicals_formed": "CON=CC=C[C](C)C + hydrogen atom, [H]", "enthalpy_of_homolysis_kj_per_mol": 323}
{"bond": "C-H", "radicals_formed": "[CH2]ON=CC=CC(C)C + hydrogen atom, [H]", "enthalpy_of_homolysis_kj_per_mol": 408}
{"bond": "C-C", "radicals_formed": "[CH]=CC=NOC + isopropyl radical, C[CH]C", "enthalpy_of_homolysis_kj_per_mol": 422}
{"bond": "C-H", "radicals_formed": "[CH2]C(C)C=CC=NOC + hydrogen atom, [H]", "enthalpy_of_homolysis_kj_per_mol": 427}
{"bond": "C-H", "radicals_formed": "CON=C[C]=CC(C)C + hydrogen atom, [H]", "enthalpy_of_homolysis_kj_per_mol": 429}
{"bond": "C-H", "radicals_formed": "CON=[C]C=CC(C)C + hydrogen atom, [H]", "enthalpy_of_homolysis_kj_per_mol": 441}
{"bond": "C-H", "radicals_formed": "CON=CC=[C]C(C)C + hydrogen atom, [H]", "enthalpy_of_homolysis_kj_per_mol": 456}
{"bond": "C-C", "radicals_formed": "[CH]=NOC + [CH]=CC(C)C", "enthalpy_of_homolysis_kj_per_mol": 470}